Conformers, computed (gas phase, atoms numbered as in the SMILES, hydrogens last, from a machine-learned potential, ±0.4 kJ/mol)

C#C/C=C/C(=O)COC(F)(F)F

conformer	shape	ΔE (kJ/mol)
1	C3-C4-C5-O6 0°; C4-C5-C7-O8 7°; C5-C7-O8-C9 -175°; C7-O8-C9-F10 62°	0.0
2	C3-C4-C5-O6 3°; C4-C5-C7-O8 20°; C5-C7-O8-C9 90°; C7-O8-C9-F10 -174°	0.5
3	C3-C4-C5-O6 0°; C4-C5-C7-O8 -180°; C5-C7-O8-C9 -180°; C7-O8-C9-F10 -180°	5.4
4	C3-C4-C5-O6 0°; C4-C5-C7-O8 179°; C5-C7-O8-C9 96°; C7-O8-C9-F10 -52°	5.7
5	C3-C4-C5-O6 -170°; C4-C5-C7-O8 55°; C5-C7-O8-C9 -169°; C7-O8-C9-F10 -178°	6.2

COC(=S)Cc1ccc([N+](=O)[O-])cc1

conformer	shape	ΔE (kJ/mol)
1	C1-O2-C3-S4 -1°; O2-C3-C5-C6 -79°; C3-C5-C6-C7 -87°; C8-C9-N10-O11 0°	0.0
2	C1-O2-C3-S4 -1°; O2-C3-C5-C6 -79°; C3-C5-C6-C7 98°; C8-C9-N10-O11 0°	0.0

C[C@]12C[C@@H]3CC[C@H]3C[C@H]1[C@@H](NO)CCS2

conformer	shape	ΔE (kJ/mol)
1	C9-C10-N11-O12 -49°; C10-N11-O12-H32 -125°; C1 on C2 equatorial; S15 on C2 axial; C5 on C4 equatorial; C6 on C7 equatorial; C10 on C9 equatorial; C1 on C2 axial; C3 on C2 equatorial; C8 on C9 axial; N11 on C10 equatorial	0.0
2	C9-C10-N11-O12 -172°; C10-N11-O12-H32 124°; C1 on C2 equatorial; S15 on C2 axial; C5 on C4 equatorial; C6 on C7 equatorial; C10 on C9 equatorial; C1 on C2 axial; C3 on C2 equatorial; C8 on C9 axial; N11 on C10 equatorial	1.4
3	C9-C10-N11-O12 92°; C10-N11-O12-H32 -127°; C1 on C2 equatorial; S15 on C2 axial; C5 on C4 equatorial; C6 on C7 equatorial; C10 on C9 equatorial; C1 on C2 axial; C3 on C2 equatorial; C8 on C9 axial; N11 on C10 equatorial	10.5
4	C9-C10-N11-O12 74°; C10-N11-O12-H32 123°; C1 on C2 equatorial; S15 on C2 axial; C5 on C4 equatorial; C6 on C7 equatorial; C10 on C9 equatorial; C1 on C2 axial; C3 on C2 equatorial; C8 on C9 axial; N11 on C10 equatorial	11.0

C[C@]12C[C@@H]3CC[C@H]3C[C@@H]1[C@@H](NO)CCS2

conformer	shape	ΔE (kJ/mol)
1	C9-C10-N11-O12 51°; C10-N11-O12-H32 124°	0.0
2	C9-C10-N11-O12 -167°; C10-N11-O12-H32 -124°	1.4
3	C9-C10-N11-O12 -95°; C10-N11-O12-H32 123°	6.9

C=CCNS(=O)(=O)c1cccc(C)c1

conformer	shape	ΔE (kJ/mol)
1	C1-C2-C3-N4 -121°; C2-C3-N4-S5 -168°; C3-N4-S5-O6 52°; N4-S5-C8-C9 -85°	0.0
2	C1-C2-C3-N4 -9°; C2-C3-N4-S5 167°; C3-N4-S5-O6 -52°; N4-S5-C8-C9 -93°	2.0
3	C1-C2-C3-N4 -122°; C2-C3-N4-S5 -172°; C3-N4-S5-O6 -163°; N4-S5-C8-C9 72°	4.3
4	C1-C2-C3-N4 -122°; C2-C3-N4-S5 -172°; C3-N4-S5-O6 -31°; N4-S5-C8-C9 -108°	4.3
5	C1-C2-C3-N4 7°; C2-C3-N4-S5 -167°; C3-N4-S5-O6 -164°; N4-S5-C8-C9 72°	5.8

COC[SiH2]c1ccc(C#N)cc1

conformer	shape	ΔE (kJ/mol)
1	C1-O2-C3-Si4 -180°; O2-C3-Si4-C5 -62°; C3-Si4-C5-C6 -124°	0.0
2	C1-O2-C3-Si4 -180°; O2-C3-Si4-C5 -180°; C3-Si4-C5-C6 -89°	3.6
3	C1-O2-C3-Si4 -89°; O2-C3-Si4-C5 -66°; C3-Si4-C5-C6 -140°	7.5
4	C1-O2-C3-Si4 -106°; O2-C3-Si4-C5 55°; C3-Si4-C5-C6 -81°	8.9
5	C1-O2-C3-Si4 80°; O2-C3-Si4-C5 177°; C3-Si4-C5-C6 -96°	11.2